**Deprotonation enthalpies (calculated, isolated molecules, 298.15 K, machine-learned potential, ±0.5 kcal/mol)**

CN(C)CNC(=O)C(N)C#N:

| ion formed | atom | deprotonation enthalpy (kcal/mol) |
| --- | --- | --- |
| CN(C)C[N-]C(=O)C(N)C#N | N | 343.5 |
| CN(C)CNC(=O)[C-](N)C#N | C | 344.1 |
| CN(C)CNC(=O)C([NH-])C#N | N | 360.4 |

CCc1cc(F)n[nH]1:

| ion formed | atom | deprotonation enthalpy (kcal/mol) |
| --- | --- | --- |
| CCc1cc(F)n[n-]1 | N | 348.2 |

NCCC(O)O:

| ion formed | atom | deprotonation enthalpy (kcal/mol) |
| --- | --- | --- |
| NCCC([O-])O | O | 361.9 |

NC(=O)C1=CCCC1c1ccc(F)cc1:

| ion formed | atom | deprotonation enthalpy (kcal/mol) |
| --- | --- | --- |
| [NH-]C(=O)C1=CCCC1c1ccc(F)cc1 | N | 354.6 |